# Geometry and vibrations of N#Cc1ccc(C=C=CC(N)=O)cc1, C11H8N2O (calculated, isolated molecules, Å, at the energy minimum)

Frequencies (harmonic, cm-1): 31, 37, 42, 85, 117, 151, 164, 174, 288, 300, 358, 396, 407, 456, 488, 544, 546, 555, 576, 619, 656, 674, 738, 744, 818, 845, 854, 863, 894, 910, 978, 993, 1039, 1087, 1096, 1131, 1196, 1222, 1223, 1269, 1311, 1338, 1373, 1415, 1460, 1548, 1610, 1621, 1657, 1762, 1997, 2280, 3150, 3184, 3187, 3188, 3211, 3212, 3609, 3748
Zero-point energy: 427 kJ/mol
Entropy at 298.15 K (vibrations below 60 cm^-1 counted as 60): 479.1 J/(mol K)
Rotational constants (GHz): 2.036, 0.260, 0.244

22
N#Cc1ccc(C=C=CC(N)=O)cc1
C 3.277 2.915 1.146
C 0.864 -0.344 -0.033
H -2.383 -0.482 -1.859
O -4.733 -1.589 -0.064
H -4.089 -0.254 -2.077
C 2.459 1.808 0.746
C 2.973 0.839 -0.114
H 3.987 0.925 -0.474
N -3.322 -0.593 -1.528
H 2.573 -0.982 -1.165
H 0.511 -2.193 -1.149
C -2.424 -1.913 0.292
H -2.676 -2.501 1.165
C 1.146 1.704 1.218
C 2.175 -0.229 -0.498
H 0.757 2.460 1.882
C -3.602 -1.360 -0.445
C 0.049 -1.489 -0.465
H -0.657 0.553 1.193
N 3.939 3.809 1.469
C -1.182 -1.720 -0.070
C 0.358 0.635 0.829